## Calculated binding of pairs of molecules (isolated molecules, best geometry found, against the relaxed molecules far apart, ±0.4 kJ/mol)

pair                                             energy gained on contact (kJ/mol)
ammonia, N with furan, c1ccoc1                   13
C=C(C)[C@@H](F)Cl with tetrahydrofuran, C1CCOC1  19
CP(C)C=N with water, O                           30
OC=S with ammonia, N                             50